Tautomeric equilibria, computed (isolated molecules, 298.15 K, machine-learned potential, ±0.016 eV)

tautomer A: tautomer B; ΔH (A to B) (eV); ΔG (A to B) (eV)
COCC=CC=CN: COCC=CCC=N; 0.170; 0.152
CP(C)C=CC=CO: CP(C)C=CCC=O; -0.116; -0.142
CP(C)C=CC=CS: CP(C)C=CCC=S; 0.277; 0.279
N#CC=CC=CN: N#CC=CCC=N; 0.294; 0.275